Relaxed molecules, calculated positions (Å). Atoms in the order of the SMILES, hydrogens last

Positions:
C1 0.787 -3.047 -2.827
C2 0.431 -3.188 -1.684
C3 -0.027 -3.333 -0.300
C4 -1.319 -2.593 -0.072
C5 -1.494 -1.538 0.727
C6 -0.454 -0.846 1.556
C7 -0.079 0.499 0.979
C8 -0.198 1.669 1.723
C9 0.153 2.905 1.193
C10 0.637 3.001 -0.111
N11 1.047 4.231 -0.634
C12 0.761 1.831 -0.864
C13 0.403 0.603 -0.327
H14 1.103 -2.930 -3.833
H15 0.755 -2.979 0.370
H16 -0.168 -4.394 -0.090
H17 -2.163 -2.955 -0.646
H18 -2.483 -1.093 0.758
H19 -0.839 -0.699 2.567
H20 0.439 -1.465 1.653
H21 -0.573 1.617 2.738
H22 0.053 3.800 1.794
H23 1.000 4.282 -1.638
H24 0.592 5.025 -0.214
H25 1.139 1.886 -1.877
H26 0.494 -0.287 -0.938

Bonds of each atom but hydrogen, with their lengths:
C1: C2 1.205, H14 1.061
C2: C1 1.205, C3 1.465
C3: C2 1.465, C4 1.506, H15 1.089, H16 1.091
C4: C3 1.506, C5 1.335, H17 1.083
C5: C4 1.335, C6 1.499, H18 1.085
C6: C5 1.499, C7 1.511, H19 1.092, H20 1.091
C7: C6 1.511, C8 1.392, C13 1.396
C8: C7 1.392, C9 1.390, H21 1.083
C9: C8 1.390, C10 1.394, H22 1.083
C10: C9 1.394, N11 1.398, C12 1.397
N11: C10 1.398, H23 1.006, H24 1.007
C12: C10 1.397, C13 1.387, H25 1.083
C13: C7 1.396, C12 1.387, H26 1.083

Double bond: C4=C5
Triple bond: C1#C2
Aromatic bonds: C7:C8, C7:C13, C8:C9, C9:C10, C10:C12, C12:C13

SMILES: C#CC/C=C\Cc1ccc(N)cc1


Positions:
C1 -1.093 2.980 -1.775
C2 -0.679 2.547 -0.730
C3 -0.185 1.986 0.526
C4 -0.346 0.489 0.559
O5 0.482 -0.194 1.504
C6 0.725 -0.397 0.111
C7 0.433 -1.761 -0.412
C8 0.464 -2.923 0.475
O9 -0.777 -2.357 0.037
H10 -1.456 3.372 -2.692
H11 0.869 2.232 0.659
H12 -0.730 2.427 1.363
H13 -1.359 0.106 0.509
H14 1.644 0.051 -0.256
H15 0.641 -1.901 -1.468
H16 0.687 -3.899 0.069
H17 0.681 -2.758 1.521

Bonds of each atom but hydrogen, with their lengths:
C1: C2 1.205, H10 1.061
C2: C1 1.205, C3 1.462
C3: C2 1.462, C4 1.506, H11 1.090, H12 1.092
C4: C3 1.506, O5 1.430, C6 1.460, H13 1.084
O5: C4 1.430, C6 1.429
C6: C4 1.460, O5 1.429, C7 1.490, H14 1.086
C7: C6 1.490, C8 1.462, O9 1.422, H15 1.085
C8: C7 1.462, O9 1.433, H16 1.080, H17 1.081
O9: C7 1.422, C8 1.433

Triple bond: C1#C2

SMILES: C#CC[C@@H]1O[C@H]1[C@H]1CO1


Positions:
C1 2.993 -2.369 0.408
C2 1.659 -2.352 0.480
C3 0.893 -2.584 1.748
C4 0.881 -2.205 -0.778
O5 1.015 -3.236 -1.650
C6 0.069 -1.190 -1.126
C7 -0.111 0.028 -0.334
O8 0.463 0.244 0.721
C9 -1.070 1.040 -0.921
C10 -1.201 2.280 -0.071
O11 -2.110 3.146 -0.715
C12 -2.283 4.339 0.013
H13 3.510 -2.197 -0.526
H14 3.593 -2.517 1.295
H15 0.258 -1.728 1.962
H16 1.576 -2.733 2.581
H17 0.256 -3.465 1.653
H18 1.623 -3.872 -1.262
H19 -0.447 -1.263 -2.075
H20 -0.727 1.307 -1.923
H21 -2.046 0.567 -1.052
H22 -1.561 2.022 0.930
H23 -0.227 2.765 0.050
H24 -2.671 4.136 1.015
H25 -1.338 4.883 0.108
H26 -2.996 4.953 -0.531

Bonds of each atom but hydrogen, with their lengths:
C1: C2 1.336, H13 1.081, H14 1.081
C2: C1 1.336, C3 1.499, C4 1.486
C3: C2 1.499, H15 1.087, H16 1.087, H17 1.091
C4: C2 1.486, O5 1.357, C6 1.346
O5: C4 1.357, H18 0.962
C6: C4 1.346, C7 1.464, H19 1.083
C7: C6 1.464, O8 1.220, C9 1.513
O8: C7 1.220
C9: C7 1.513, C10 1.509, H20 1.092, H21 1.092
C10: C9 1.509, O11 1.411, H22 1.095, H23 1.095
O11: C10 1.411, C12 1.408
C12: O11 1.408, H24 1.094, H25 1.095, H26 1.087

Double bonds: C1=C2, C4=C6, C7=O8

SMILES: C=C(C)/C(O)=C\C(=O)CCOC


Positions:
C1 1.195 -0.624 -1.777
C2 1.390 -0.603 -0.264
C3 0.776 -1.867 0.334
C4 2.885 -0.582 0.050
C5 0.778 0.671 0.363
C6 -0.708 0.837 0.222
C7 -1.606 0.323 1.317
C8 -3.093 0.359 1.009
O9 -3.600 1.671 0.881
N10 -1.286 1.471 -0.728
O11 -0.378 1.978 -1.674
H12 1.651 -1.523 -2.194
H13 0.137 -0.624 -2.040
H14 1.652 0.246 -2.245
H15 0.855 -1.871 1.423
H16 -0.275 -1.969 0.062
H17 1.299 -2.746 -0.044
H18 3.377 -1.453 -0.383
H19 3.058 -0.594 1.127
H20 3.355 0.313 -0.361
H21 1.005 0.661 1.432
H22 1.270 1.539 -0.075
H23 -1.408 0.920 2.213
H24 -1.312 -0.700 1.560
H25 -3.293 -0.227 0.106
H26 -3.638 -0.100 1.832
H27 -3.126 2.054 0.136
H28 -0.959 2.439 -2.282

Bonds of each atom but hydrogen, with their lengths:
C1: C2 1.526, H12 1.091, H13 1.090, H14 1.088
C2: C1 1.526, C3 1.527, C4 1.528, C5 1.546
C3: C2 1.527, H15 1.092, H16 1.090, H17 1.090
C4: C2 1.528, H18 1.090, H19 1.091, H20 1.091
C5: C2 1.546, C6 1.502, H21 1.093, H22 1.090
C6: C5 1.502, C7 1.507, N10 1.280
C7: C6 1.507, C8 1.519, H23 1.095, H24 1.092
C8: C7 1.519, O9 1.412, H25 1.095, H26 1.089
O9: C8 1.412, H27 0.962
N10: C6 1.280, O11 1.406
O11: N10 1.406, H28 0.959

Double bond: C6=N10

SMILES: CC(C)(C)C/C(CCO)=N\O


Positions:
C1 -1.050 0.700 -2.065
C2 -1.604 0.403 -0.678
C3 -3.015 -0.165 -0.764
C4 -0.727 -0.577 0.069
O5 0.576 0.008 0.214
C6 1.492 -0.749 0.842
N7 1.218 -1.911 1.271
C8 2.793 -0.001 0.956
C9 2.660 1.200 1.866
O10 3.428 1.433 2.765
H11 -1.692 1.403 -2.594
H12 -0.999 -0.218 -2.656
H13 -0.049 1.123 -2.011
H14 -1.633 1.332 -0.103
H15 -3.430 -0.362 0.225
H16 -3.678 0.529 -1.277
H17 -3.017 -1.102 -1.323
H18 -0.632 -1.519 -0.474
H19 -1.122 -0.802 1.059
H20 2.029 -2.316 1.725
H21 3.585 -0.643 1.332
H22 3.060 0.369 -0.036
H23 1.806 1.865 1.655

Bonds of each atom but hydrogen, with their lengths:
C1: C2 1.523, H11 1.089, H12 1.093, H13 1.088
C2: C1 1.523, C3 1.523, C4 1.512, H14 1.093
C3: C2 1.523, H15 1.090, H16 1.088, H17 1.091
C4: C2 1.512, O5 1.436, H18 1.091, H19 1.089
O5: C4 1.436, C6 1.344
C6: O5 1.344, N7 1.269, C8 1.505
N7: C6 1.269, H20 1.014
C8: C6 1.505, C9 1.513, H21 1.087, H22 1.092
C9: C8 1.513, O10 1.205, H23 1.103
O10: C9 1.205

Double bonds: C6=N7, C9=O10

SMILES: CC(C)COC(=N)CC=O


Positions:
C1 1.497 -1.292 0.078
C2 1.329 -0.107 0.678
C3 2.403 0.605 1.439
C4 0.033 0.602 0.596
O5 -0.145 1.695 1.091
C6 -1.144 -0.077 -0.105
O7 -1.612 -1.128 0.247
O8 -1.600 0.672 -1.104
C9 -2.767 0.145 -1.754
H10 2.452 -1.796 0.115
H11 0.691 -1.787 -0.443
H12 3.325 0.030 1.425
H13 2.095 0.763 2.472
H14 2.588 1.590 1.013
H15 -3.584 0.066 -1.042
H16 -3.004 0.852 -2.538
H17 -2.556 -0.837 -2.168

Bonds of each atom but hydrogen, with their lengths:
C1: C2 1.339, H10 1.080, H11 1.080
C2: C1 1.339, C3 1.497, C4 1.480
C3: C2 1.497, H12 1.087, H13 1.089, H14 1.089
C4: C2 1.480, O5 1.213, C6 1.529
O5: C4 1.213
C6: C4 1.529, O7 1.203, O8 1.329
O7: C6 1.203
O8: C6 1.329, C9 1.436
C9: O8 1.436, H15 1.087, H16 1.082, H17 1.086

Double bonds: C1=C2, C4=O5, C6=O7

SMILES: C=C(C)C(=O)C(=O)OC


Positions:
O1 0.628 -2.675 -0.943
C2 0.428 -2.727 0.476
C3 0.062 -1.370 0.990
C4 -0.517 -0.384 0.292
O5 -0.842 -0.475 -1.033
C6 -0.865 0.954 0.860
C7 0.176 2.043 0.572
C8 0.570 2.156 -0.893
O9 -0.546 2.322 -1.750
H10 0.675 -3.570 -1.280
H11 1.344 -3.068 0.962
H12 -0.362 -3.449 0.707
H13 0.264 -1.183 2.035
H14 -0.448 -1.294 -1.372
H15 -0.996 0.861 1.938
H16 -1.826 1.255 0.440
H17 1.078 1.843 1.155
H18 -0.229 2.999 0.909
H19 1.202 3.033 -1.033
H20 1.151 1.280 -1.191
H21 -0.941 1.449 -1.842

Bonds of each atom but hydrogen, with their lengths:
O1: C2 1.434, H10 0.957
C2: O1 1.434, C3 1.497, H11 1.092, H12 1.095
C3: C2 1.497, C4 1.340, H13 1.081
C4: C3 1.340, O5 1.367, C6 1.495
O5: C4 1.367, H14 0.970
C6: C4 1.495, C7 1.534, H15 1.090, H16 1.091
C7: C6 1.534, C8 1.521, H17 1.092, H18 1.092
C8: C7 1.521, O9 1.417, H19 1.090, H20 1.093
O9: C8 1.417, H21 0.963

Double bond: C3=C4

SMILES: OC/C=C(\O)CCCO


Positions:
O1 1.864 2.500 1.702
C2 1.833 1.793 0.727
C3 1.077 2.140 -0.543
C4 -0.179 1.308 -0.607
C5 -1.266 1.631 0.207
C6 -2.409 0.844 0.203
C7 -2.470 -0.279 -0.616
C8 -3.722 -1.102 -0.651
F9 -3.481 -2.365 -1.013
F10 -4.330 -1.134 0.540
F11 -4.612 -0.609 -1.526
C12 -1.396 -0.611 -1.432
C13 -0.254 0.181 -1.422
N14 2.525 0.569 0.655
C15 2.038 -0.465 1.236
B16 2.866 -1.809 1.139
O17 2.352 -2.926 1.702
O18 4.056 -1.814 0.495
H19 0.841 3.201 -0.500
H20 1.708 1.941 -1.407
H21 -1.209 2.498 0.852
H22 -3.246 1.097 0.837
H23 -1.447 -1.486 -2.064
H24 0.586 -0.080 -2.052
H25 1.088 -0.402 1.773
H26 2.926 -3.688 1.600
H27 4.262 -0.934 0.166

Bonds of each atom but hydrogen, with their lengths:
O1: C2 1.205
C2: O1 1.205, C3 1.518, N14 1.408
C3: C2 1.518, C4 1.508, H19 1.088, H20 1.088
C4: C3 1.508, C5 1.396, C13 1.393
C5: C4 1.396, C6 1.388, H21 1.082
C6: C5 1.388, C7 1.391, H22 1.080
C7: C6 1.391, C8 1.499, C12 1.389
C8: C7 1.499, F9 1.336, F10 1.338, F11 1.342
F9: C8 1.336
F10: C8 1.338
F11: C8 1.342
C12: C7 1.389, C13 1.390, H23 1.081
C13: C4 1.393, C12 1.390, H24 1.082
N14: C2 1.408, C15 1.282
C15: N14 1.282, B16 1.582, H25 1.093
B16: C15 1.582, O17 1.352, O18 1.353
O17: B16 1.352, H26 0.959
O18: B16 1.353, H27 0.962

Double bonds: O1=C2, N14=C15
Aromatic bonds: C4:C5, C4:C13, C5:C6, C6:C7, C7:C12, C12:C13

SMILES: O=C(Cc1ccc(C(F)(F)F)cc1)/N=C/B(O)O